**Conformers of C=CC(=O)CCC(=O)CN, computed (gas phase, atoms numbered as in the SMILES, hydrogens last, ±0.4 kJ/mol)**

{"conformer": "1", "shape": "C1-C2-C3-O4 180°; C2-C3-C5-C6 -179°; C3-C5-C6-C7 -65°; C5-C6-C7-O8 -36°; C6-C7-C9-N10 177°", "delta_e_kj_per_mol": 0.00}
{"conformer": "2", "shape": "C1-C2-C3-O4 0°; C2-C3-C5-C6 -180°; C3-C5-C6-C7 64°; C5-C6-C7-O8 38°; C6-C7-C9-N10 -177°", "delta_e_kj_per_mol": 1.34}
{"conformer": "3", "shape": "C1-C2-C3-O4 178°; C2-C3-C5-C6 180°; C3-C5-C6-C7 -66°; C5-C6-C7-O8 -33°; C6-C7-C9-N10 166°", "delta_e_kj_per_mol": 2.40}
{"conformer": "4", "shape": "C1-C2-C3-O4 178°; C2-C3-C5-C6 -176°; C3-C5-C6-C7 -63°; C5-C6-C7-O8 -45°; C6-C7-C9-N10 -27°", "delta_e_kj_per_mol": 5.08}
{"conformer": "5", "shape": "C1-C2-C3-O4 1°; C2-C3-C5-C6 180°; C3-C5-C6-C7 -180°; C5-C6-C7-O8 -1°; C6-C7-C9-N10 180°", "delta_e_kj_per_mol": 7.49}